## Computed electron affinities of radicals (gas phase, 298.15 K, ±0.5 kcal/mol)

{"radical": "[O]B(O)COC(=O)OCCCO", "anion": "O=C(OCCCO)OCB([O-])O", "electron_affinity_kcal_per_mol": 77.0}